# Bonds broken and formed (calculated, gas phase, 298.15 K, bond dissociation enthalpies in kcal/mol, ±0.5 kcal/mol)

CP(C)CSC(=O)CCCO + S -> CP(C)CS + O=C(S)CCCO; broken C-S in CP(C)CSC(=O)CCCO 72.9, S-H in S 90.9; formed C-S in CP(C)CS 69.9, S-H in O=C(S)CCCO 88.6; ΔH 163.8 - 158.5 = 5.3 kcal/mol

NC1CN(C2CC2)CCO1 + ClCl -> ClC1CN(C2CC2)CCO1 + NCl; broken C-N in NC1CN(C2CC2)CCO1 91.1, Cl-Cl in ClCl 57.8; formed C-Cl in ClC1CN(C2CC2)CCO1 84.8, N-Cl in NCl 61.3; ΔH 148.9 - 146.1 = 2.8 kcal/mol